**Reaction enthalpies from bond strengths, calculated (isolated molecules, 298.15 K, bond dissociation enthalpies in kJ/mol, ±3 kJ/mol)**

O=C(O)c1ccccc1S + chloromethane (CCl) → methanethiol (CS) + O=C(O)c1ccccc1Cl; broken S-C in O=C(O)c1ccccc1S 368.1, C-Cl in chloromethane (CCl) 349.7; formed S-C in methanethiol (CS) 311.1, C-Cl in O=C(O)c1ccccc1Cl 386.7; ΔH 717.8 - 697.8 = 20.0 kJ/mol

OB(O)C1NSCC1N(Cn1cnnc1Br)C(F)F + hydrogen chloride (Cl) → OB(O)C1NSCC1N(Cn1cnnc1Cl)C(F)F + hydrogen bromide (Br); broken C-Br in OB(O)C1NSCC1N(Cn1cnnc1Br)C(F)F 349.8, Cl-H in hydrogen chloride (Cl) 431.1; formed C-Cl in OB(O)C1NSCC1N(Cn1cnnc1Cl)C(F)F 396.2, Br-H in hydrogen bromide (Br) 364.7; ΔH 780.9 - 760.9 = 20.0 kJ/mol